Enthalpies of homolysis (calculated, isolated molecules, 298.15 K, ±0.6 kcal/mol)

O=C(CO)Nc1cccc(C(=O)O)c1

bond: radicals formed | enthalpy of homolysis (kcal/mol)
C-C: O=[C]Nc1cccc(C(=O)O)c1 + [CH2]O | 85.5
C-O: [CH2]C(=O)Nc1cccc(C(=O)O)c1 + [OH] (hydroxyl radical) | 91.0
C-N: O=[C]CO + [NH]c1cccc(C(=O)O)c1 | 86.4
C-N: [NH]C(=O)CO + O=C(O)c1c[c]ccc1 | 111.2
C-C: O=C(CO)Nc1c[c]ccc1 + O=[C]O | 106.8
C-O: O=[C]c1cccc(NC(=O)CO)c1 + [OH] (hydroxyl radical) | 109.5
C-H: O=C([CH]O)Nc1cccc(C(=O)O)c1 + [H] (hydrogen atom) | 83.9
O-H: [O]CC(=O)Nc1cccc(C(=O)O)c1 + [H] (hydrogen atom) | 105.0
N-H: O=C(CO)[N]c1cccc(C(=O)O)c1 + [H] (hydrogen atom) | 97.7
C-H: O=C(CO)Nc1[c]ccc(C(=O)O)c1 + [H] (hydrogen atom) | 113.3
C-H: O=C(CO)Nc1c[c]cc(C(=O)O)c1 + [H] (hydrogen atom) | 113.0
C-H: O=C(CO)Nc1cc[c]c(C(=O)O)c1 + [H] (hydrogen atom) | 114.3
O-H: [O]C(=O)c1cccc(NC(=O)CO)c1 + [H] (hydrogen atom) | 109.3
C-H: O=C(CO)Nc1[c]c(C(=O)O)ccc1 + [H] (hydrogen atom) | 114.4

O=C(CO)Nc1cccc(C2CC2)c1

C-C: O=[C]Nc1cccc(C2CC2)c1 + [CH2]O | 85.4
C-O: [CH2]C(=O)Nc1cccc(C2CC2)c1 + [OH] (hydroxyl radical) | 91.8
C-N: O=[C]CO + [NH]c1cccc(C2CC2)c1 | 86.1
C-N: [NH]C(=O)CO + [c]1cccc(C2CC2)c1 | 111.3
C-C: O=C(CO)Nc1c[c]ccc1 + [CH]1CC1 | 113.2
C-H: O=C([CH]O)Nc1cccc(C2CC2)c1 + [H] (hydrogen atom) | 84.2
O-H: [O]CC(=O)Nc1cccc(C2CC2)c1 + [H] (hydrogen atom) | 105.3
N-H: O=C(CO)[N]c1cccc(C2CC2)c1 + [H] (hydrogen atom) | 98.0
C-H: O=C(CO)Nc1[c]ccc(C2CC2)c1 + [H] (hydrogen atom) | 113.6
C-H: O=C(CO)Nc1c[c]cc(C2CC2)c1 + [H] (hydrogen atom) | 112.8
C-H: O=C(CO)Nc1cc[c]c(C2CC2)c1 + [H] (hydrogen atom) | 113.6
C-H: O=C(CO)Nc1cccc([C]2CC2)c1 + [H] (hydrogen atom) | 98.2
C-H: O=C(CO)Nc1cccc(C2[CH]C2)c1 + [H] (hydrogen atom) | 108.3
C-H: O=C(CO)Nc1[c]c(C2CC2)ccc1 + [H] (hydrogen atom) | 112.8

O=C(CO)Nc1cccc(Cc2ccccc2)c1

C-C: O=[C]Nc1cccc(Cc2ccccc2)c1 + [CH2]O | 85.5
C-O: [CH2]C(=O)Nc1cccc(Cc2ccccc2)c1 + [OH] (hydroxyl radical) | 91.4
C-N: O=[C]CO + [NH]c1cccc(Cc2ccccc2)c1 | 85.7
C-N: [NH]C(=O)CO + [c]1cccc(Cc2ccccc2)c1 | 111.2
C-C: O=C(CO)Nc1c[c]ccc1 + [CH2]c1ccccc1 (benzyl radical) | 91.0
C-C: [CH2]c1cccc(NC(=O)CO)c1 + [c]1ccccc1 (phenyl radical) | 91.0
C-H: O=C([CH]O)Nc1cccc(Cc2ccccc2)c1 + [H] (hydrogen atom) | 84.2
O-H: [O]CC(=O)Nc1cccc(Cc2ccccc2)c1 + [H] (hydrogen atom) | 105.0
N-H: O=C(CO)[N]c1cccc(Cc2ccccc2)c1 + [H] (hydrogen atom) | 95.8
C-H: O=C(CO)Nc1[c]ccc(Cc2ccccc2)c1 + [H] (hydrogen atom) | 113.6
C-H: O=C(CO)Nc1c[c]cc(Cc2ccccc2)c1 + [H] (hydrogen atom) | 112.8
C-H: O=C(CO)Nc1cc[c]c(Cc2ccccc2)c1 + [H] (hydrogen atom) | 113.6
C-H: O=C(CO)Nc1cccc([CH]c2ccccc2)c1 + [H] (hydrogen atom) | 83.4
C-H: O=C(CO)Nc1cccc(Cc2[c]cccc2)c1 + [H] (hydrogen atom) | 112.6
C-H: O=C(CO)Nc1cccc(Cc2c[c]ccc2)c1 + [H] (hydrogen atom) | 112.6
C-H: O=C(CO)Nc1cccc(Cc2cc[c]cc2)c1 + [H] (hydrogen atom) | 113.0
C-H: O=C(CO)Nc1[c]c(Cc2ccccc2)ccc1 + [H] (hydrogen atom) | 113.5

O=C(CO)Nc1cccc(F)c1

C-C: O=[C]Nc1cccc(F)c1 + [CH2]O | 85.8
C-O: [CH2]C(=O)Nc1cccc(F)c1 + [OH] (hydroxyl radical) | 91.4
C-N: O=[C]CO + [NH]c1cccc(F)c1 | 86.2
C-N: [NH]C(=O)CO + Fc1c[c]ccc1 | 111.1
C-F: O=C(CO)Nc1c[c]ccc1 + [F] (fluorine atom) | 126.6
C-H: O=C([CH]O)Nc1cccc(F)c1 + [H] (hydrogen atom) | 84.3
O-H: [O]CC(=O)Nc1cccc(F)c1 + [H] (hydrogen atom) | 105.2
N-H: O=C(CO)[N]c1cccc(F)c1 + [H] (hydrogen atom) | 97.1
C-H: O=C(CO)Nc1[c]ccc(F)c1 + [H] (hydrogen atom) | 114.2
C-H: O=C(CO)Nc1c[c]cc(F)c1 + [H] (hydrogen atom) | 113.2
C-H: O=C(CO)Nc1cc[c]c(F)c1 + [H] (hydrogen atom) | 115.9
C-H: O=C(CO)Nc1[c]c(F)ccc1 + [H] (hydrogen atom) | 115.8

O=C(CO)Nc1cccc([N+](=O)[O-])c1

C-C: O=[C]Nc1cccc([N+](=O)[O-])c1 + [CH2]O | 86.4
C-O: [CH2]C(=O)Nc1cccc([N+](=O)[O-])c1 + [OH] (hydroxyl radical) | 91.5
C-N: O=[C]CO + [NH]c1cccc([N+](=O)[O-])c1 | 87.2
C-N: [NH]C(=O)CO + O=[N+]([O-])c1c[c]ccc1 | 111.7
C-H: O=C([CH]O)Nc1cccc([N+](=O)[O-])c1 + [H] (hydrogen atom) | 84.5
O-H: [O]CC(=O)Nc1cccc([N+](=O)[O-])c1 + [H] (hydrogen atom) | 105.6
N-H: O=C(CO)[N]c1cccc([N+](=O)[O-])c1 + [H] (hydrogen atom) | 99.0
C-H: O=C(CO)Nc1[c]ccc([N+](=O)[O-])c1 + [H] (hydrogen atom) | 113.9
C-H: O=C(CO)Nc1c[c]cc([N+](=O)[O-])c1 + [H] (hydrogen atom) | 113.4
C-H: O=C(CO)Nc1cc[c]c([N+](=O)[O-])c1 + [H] (hydrogen atom) | 116.2
C-H: O=C(CO)Nc1[c]c([N+](=O)[O-])ccc1 + [H] (hydrogen atom) | 116.2
C-N: O=C(CO)Nc1c[c]ccc1 + O=[N+][O-] | 73.6

O=C(CO)Nc1ccccc1

C-C: O=[C]Nc1ccccc1 + [CH2]O | 85.4
C-O: [CH2]C(=O)Nc1ccccc1 + [OH] (hydroxyl radical) | 91.4
C-N: O=[C]CO + [NH]c1ccccc1 | 85.6
C-N: [NH]C(=O)CO + [c]1ccccc1 (phenyl radical) | 110.8
C-H: O=C([CH]O)Nc1ccccc1 + [H] (hydrogen atom) | 84.2
O-H: [O]CC(=O)Nc1ccccc1 + [H] (hydrogen atom) | 105.0
N-H: O=C(CO)[N]c1ccccc1 + [H] (hydrogen atom) | 96.0
C-H: O=C(CO)Nc1[c]cccc1 + [H] (hydrogen atom) | 113.3
C-H: O=C(CO)Nc1c[c]ccc1 + [H] (hydrogen atom) | 112.6
C-H: O=C(CO)Nc1cc[c]cc1 + [H] (hydrogen atom) | 113.4

O=C(CS)Nc1cccc(-c2ccccc2)c1

C-C: O=[C]Nc1cccc(-c2ccccc2)c1 + [CH2]S | 81.8
C-S: [CH2]C(=O)Nc1cccc(-c2ccccc2)c1 + [SH] (sulfanyl radical) | 71.4
C-N: O=[C]CS + [NH]c1cccc(-c2ccccc2)c1 | 85.4
C-N: [NH]C(=O)CS + [c]1cccc(-c2ccccc2)c1 | 112.2
C-C: O=C(CS)Nc1c[c]ccc1 + [c]1ccccc1 (phenyl radical) | 118.1
C-H: O=C([CH]S)Nc1cccc(-c2ccccc2)c1 + [H] (hydrogen atom) | 87.8
S-H: O=C(C[S])Nc1cccc(-c2ccccc2)c1 + [H] (hydrogen atom) | 86.9
N-H: O=C(CS)[N]c1cccc(-c2ccccc2)c1 + [H] (hydrogen atom) | 97.5
C-H: O=C(CS)Nc1[c]ccc(-c2ccccc2)c1 + [H] (hydrogen atom) | 113.6
C-H: O=C(CS)Nc1c[c]cc(-c2ccccc2)c1 + [H] (hydrogen atom) | 112.7
C-H: O=C(CS)Nc1cc[c]c(-c2ccccc2)c1 + [H] (hydrogen atom) | 113.2
C-H: O=C(CS)Nc1cccc(-c2[c]cccc2)c1 + [H] (hydrogen atom) | 112.3
C-H: O=C(CS)Nc1cccc(-c2c[c]ccc2)c1 + [H] (hydrogen atom) | 112.5
C-H: O=C(CS)Nc1cccc(-c2cc[c]cc2)c1 + [H] (hydrogen atom) | 112.9
C-H: O=C(CS)Nc1[c]c(-c2ccccc2)ccc1 + [H] (hydrogen atom) | 112.8

O=C(CS)Nc1cccc(C(F)(F)F)c1

C-C: O=[C]Nc1cccc(C(F)(F)F)c1 + [CH2]S | 82.2
C-S: [CH2]C(=O)Nc1cccc(C(F)(F)F)c1 + [SH] (sulfanyl radical) | 71.4
C-N: O=[C]CS + [NH]c1cccc(C(F)(F)F)c1 | 85.9
C-N: [NH]C(=O)CS + FC(F)(F)c1c[c]ccc1 | 112.4
C-C: O=C(CS)Nc1c[c]ccc1 + F[C](F)F | 110.3
C-F: O=C(CS)Nc1cccc([C](F)F)c1 + [F] (fluorine atom) | 119.6
C-H: O=C([CH]S)Nc1cccc(C(F)(F)F)c1 + [H] (hydrogen atom) | 85.6
S-H: O=C(C[S])Nc1cccc(C(F)(F)F)c1 + [H] (hydrogen atom) | 87.1
N-H: O=C(CS)[N]c1cccc(C(F)(F)F)c1 + [H] (hydrogen atom) | 98.9
C-H: O=C(CS)Nc1[c]ccc(C(F)(F)F)c1 + [H] (hydrogen atom) | 113.7
C-H: O=C(CS)Nc1c[c]cc(C(F)(F)F)c1 + [H] (hydrogen atom) | 113.2
C-H: O=C(CS)Nc1cc[c]c(C(F)(F)F)c1 + [H] (hydrogen atom) | 114.9
C-H: O=C(CS)Nc1[c]c(C(F)(F)F)ccc1 + [H] (hydrogen atom) | 114.7